Reaction thermochemistry (calculated, gas phase, 298.15 K, ±3 kJ/mol)

reaction: type, ΔH (kJ/mol), ΔG (kJ/mol), log10 K
N#Cc1ccnc(N)c1 + O[N+](=O)[O-] -> N#Cc1ccnc(N)c1[N+](=O)[O-] + O: nitration of the aromatic ring with nitric acid, -101, -95, 16.6
N#Cc1ccnc(N)c1 + O[N+](=O)[O-] -> N#Cc1cc(N)ncc1[N+](=O)[O-] + O: nitration of the aromatic ring with nitric acid, -100, -95, 16.7
C=CC1CCC(N)CC1 + ClCl -> C=CC1CCC(N)CC1Cl + Cl: chlorination of a saturated carbon, -126, -122, 21.5
FCCOC=CC(F)F + C=CC=C -> FCCOC1CC=CCC1C(F)F: Diels-Alder reaction with 1,3-butadiene, -170, -108, 18.8
FCCOC=CC(F)F + [H][H] -> FCCOCCC(F)F: hydrogenation of the C=C bond, -118, -82, 14.4
CC(C)C(=O)CC(=O)O -> CC(=O)C(C)C + O=C=O: loss of carbon dioxide, -36, -83, 14.6
CC(C)C(=O)CC(=O)O + C -> CC(C)C=O + CCC(=O)O: exchange of groups with methane, 29, 16, -2.9
CC(=O)NC1CC1C + C -> CC + CC1CC1NC=O: exchange of groups with methane, 36, 36, -6.3
CC(=O)NC1CC1C + [H][H] -> CCC(C)NC(C)=O: opening of the three-membered ring with hydrogen, -158, -124, 21.8
CP(C)CS(=O)(=O)O + ClCl -> CP(CCl)CS(=O)(=O)O + Cl: chlorination of a saturated carbon, -112, -109, 19.0
CP(C)CS(=O)(=O)O + ClCl -> CP(C)C(Cl)S(=O)(=O)O + Cl: chlorination of a saturated carbon, -97, -94, 16.5
COCc1ncno1 + ClCl -> COCc1nc(Cl)no1 + Cl: chlorination of the aromatic ring, -106, -104, 18.1
COCc1ncno1 + ClCl -> ClCOCc1ncno1 + Cl: chlorination of a saturated carbon, -132, -128, 22.4
C#CCC(C)C=O + C -> C#CCCC=O + CC: exchange of groups with methane, 14, 10, -1.8
C#CCC(C)C=O + [H][H] -> C#CCC(C)CO: hydrogenation of the C=O bond, -76, -38, 6.7